**Bond dissociation enthalpies, computed (gas phase, 298.15 K, machine-learned potential, ±0.5 kcal/mol)**

COC(=O)CC=CCl:

bond,radicals formed,bond dissociation enthalpy (kcal/mol)
C-O,methyl radical ([CH3]) + [O]C(=O)CC=CCl,88.6
C-O,methoxy radical (C[O]) + O=[C]CC=CCl,100.8
C-C,CO[C]=O + [CH2]C=CCl,77.7
C-C,[CH2]C(=O)OC + [CH]=CCl,98.5
C-Cl,[CH]=CCC(=O)OC + chlorine atom ([Cl]),96.0
C-H,[CH2]OC(=O)CC=CCl + hydrogen atom ([H]),99.5
C-H,COC(=O)[CH]C=CCl + hydrogen atom ([H]),81.0
C-H,COC(=O)C[C]=CCl + hydrogen atom ([H]),110.9
C-H,COC(=O)CC=[C]Cl + hydrogen atom ([H]),109.9

CN1CCC(Br)CC1=O:

bond,radicals formed,bond dissociation enthalpy (kcal/mol)
C-N,methyl radical ([CH3]) + O=C1CC(Br)CC[N]1,92.9
C-Br,CN1CC[CH]CC1=O + bromine atom ([Br]),70.9
C-H,[CH2]N1CCC(Br)CC1=O + hydrogen atom ([H]),94.0
C-H,CN1[CH]CC(Br)CC1=O + hydrogen atom ([H]),91.3
C-H,CN1C[CH]C(Br)CC1=O + hydrogen atom ([H]),97.0
C-H,CN1CC[C](Br)CC1=O + hydrogen atom ([H]),97.7
C-H,CN1CCC(Br)[CH]C1=O + hydrogen atom ([H]),92.6

C=Cc1cc(C(=O)OC)nc(N)n1:

bond,radicals formed,bond dissociation enthalpy (kcal/mol)
C-C,vinyl radical ([CH]=C) + COC(=O)c1c[c]nc(N)n1,112.8
C-C,C=Cc1c[c]nc(N)n1 + CO[C]=O,98.7
C-O,C=Cc1cc([C]=O)nc(N)n1 + methoxy radical (C[O]),100.9
C-O,C=Cc1cc(C([O])=O)nc(N)n1 + methyl radical ([CH3]),87.8
C-N,C=Cc1cc(C(=O)OC)n[c]n1 + amino radical ([NH2]),111.3
C-H,[CH]=Cc1cc(C(=O)OC)nc(N)n1 + hydrogen atom ([H]),111.8
C-H,C=[C]c1cc(C(=O)OC)nc(N)n1 + hydrogen atom ([H]),107.1
C-H,C=Cc1[c]c(C(=O)OC)nc(N)n1 + hydrogen atom ([H]),117.0
C-H,[CH2]OC(=O)c1cc(C=C)nc(N)n1 + hydrogen atom ([H]),99.2
N-H,C=Cc1cc(C(=O)OC)nc([NH])n1 + hydrogen atom ([H]),104.4